## Computed isomers (isolated molecules, 298.15 K)

### C5H2FN3 (±0.018 eV)

isomer,ΔH relative to the lowest isomer listed (eV)
N#Cc1cnc(F)cn1,0.350
N#Cc1ncc(F)cn1,0.516
N#Cc1ccnc(F)n1,0.082
N#Cc1cnc(F)nc1,0.000

### C6H10F3N (±0.009 eV)

isomer,ΔH relative to the lowest isomer listed (eV)
CCC/C(=N\C)C(F)(F)F,0.000
CCC/C(=N/C)C(F)(F)F,0.059

### C14H9FN4 (±0.013 eV)

isomer,ΔH relative to the lowest isomer listed (eV)
Fc1ccnc(/N=C\c2cccc3ncccc23)n1,0.200
Fc1ccnc(/N=C/c2cccc3ncccc23)n1,0.000

### C14H17ClO (±0.03 eV)

isomer,ΔH relative to the lowest isomer listed (eV)
CC(=O)[C@H]1CC[C@H](c2ccc(Cl)cc2)CC1,0.000
C=C[C@@H](CCl)C[C@H](C=C)Oc1ccccc1,1.867
CC(C)[C@@H]1CC[C@H](c2ccc(Cl)cc2)C1=O,0.144

### C12H18N2 (±0.01 eV)

isomer,ΔH relative to the lowest isomer listed (eV)
CCCN(C)/C=C/c1ccc(N)cc1,0.000
CCCN(C)/C=C\c1ccc(N)cc1,0.159

### C7H8S (±0.016 eV)

isomer,ΔH relative to the lowest isomer listed (eV)
SCc1ccccc1,0.000
C#CC/C=C/C(=C)S,2.791
C#C/C=C\C=C/SC,2.717
C#CCC(=S)C(=C)C,2.730

### C7H12O3 (±0.02 eV)

isomer,ΔH relative to the lowest isomer listed (eV)
COC1(OC=O)CCCC1,0.905
C=C(CO/C=C\OC)OC,3.396
CO[C@@H]1CCC(=O)[C@@H](O)C1,1.015
CC(C)CC(=O)CC(=O)O,0.000
C=CO[C@@H](/C=C/OC)OC,3.059
CC(=O)OC/C=C/CCO,1.057
O=C[C@@H]1CCC[C@H](OO)C1,3.220
C#CCCOCOCOC,3.616
CC(=O)OCC[C@@H](C)C=O,0.550
CC(=O)C[C@@H](O)/C=C/CO,1.471
CC(=O)CC(=O)CCCO,0.805
COCCC(=C=O)CCO,2.290

### C11H16NOP (±0.01 eV)

isomer,ΔH relative to the lowest isomer listed (eV)
CP(C)/C=C\OCc1ccc(N)cc1,0.114
CP(C)/C=C/OCc1ccc(N)cc1,0.000